Calculated bond dissociation enthalpies (gas phase, 298.15 K, some bonds left out, from a machine-learned potential, ±0.5 kcal/mol)

CC(C)C(C)C[N+](=O)[O-]:

bond,radicals formed,bond dissociation enthalpy (kcal/mol)
C-H,[CH2]C(C[N+](=O)[O-])C(C)C + [H],101.7
C-H,[CH2]C(C)C(C)C[N+](=O)[O-] + [H],101.3
C-H,CC(C)C(C)[CH][N+](=O)[O-] + [H],96.7
C-H,C[C](C)C(C)C[N+](=O)[O-] + [H],96.0
C-H,C[C](C[N+](=O)[O-])C(C)C + [H],95.8
C-C,C[CH]C(C)C + [CH2][N+](=O)[O-],89.0
C-C,CC(C)[CH]C[N+](=O)[O-] + [CH3],88.2
C-C,[CH3] + C[CH]C(C)C[N+](=O)[O-],87.6
C-C,C[CH]C + C[CH]C[N+](=O)[O-],85.5
C-N,[CH2]C(C)C(C)C + O=[N+][O-],62.5

CSSCCC(=O)O:

bond,radicals formed,bond dissociation enthalpy (kcal/mol)
O-H,CSSCCC([O])=O + [H],110.0
C-O,CSSCC[C]=O + [OH],109.2
C-H,[CH2]SSCCC(=O)O + [H],95.5
C-H,CSS[CH]CC(=O)O + [H],94.3
C-H,CSSC[CH]C(=O)O + [H],92.5
C-C,[CH2]CSSC + O=[C]O,91.8
C-C,[CH2]SSC + [CH2]C(=O)O,80.7
S-S,C[S] + O=C(O)CC[S],65.1
C-S,CS[S] + [CH2]CC(=O)O,59.0
C-S,[CH3] + O=C(O)CCS[S],58.6

CC(N)(O)CF:

bond,radicals formed,bond dissociation enthalpy (kcal/mol)
C-F,[CH2]C(C)(N)O + [F],114.8
O-H,CC(N)([O])CF + [H],107.3
C-H,[CH2]C(N)(O)CF + [H],103.3
N-H,CC([NH])(O)CF + [H],102.8
C-H,CC(N)(O)[CH]F + [H],102.5
C-O,C[C](N)CF + [OH],94.8
C-C,C[C](N)O + [CH2]F,89.2
C-N,C[C](O)CF + [NH2],88.7
C-C,[CH3] + N[C](O)CF,87.5

CS(=O)COP(=O)(O)O:

bond,radicals formed,bond dissociation enthalpy (kcal/mol)
O-P,CS(=O)CO[P](=O)O + [OH],125.6
O-H,CS(=O)COP([O])(=O)O + [H],116.8
C-H,[CH2]S(=O)COP(=O)(O)O + [H],103.1
C-H,CS(=O)[CH]OP(=O)(O)O + [H],99.2
C-O,[CH2]S(C)=O + [O]P(=O)(O)O,97.3
C-S,[CH3] + O=[S]COP(=O)(O)O,59.9
C-S,C[S]=O + [CH2]OP(=O)(O)O,59.0

NCc1cocc1Br:

bond,radicals formed,bond dissociation enthalpy (kcal/mol)
C-H,NCc1co[c]c1Br + [H],121.2
C-H,NCc1[c]occ1Br + [H],119.9
C-C,[CH2]N + Brc1[c]coc1,105.0
N-H,[NH]Cc1cocc1Br + [H],101.1
C-Br,NCc1[c]coc1 + [Br],87.5
C-H,N[CH]c1cocc1Br + [H],82.7
C-N,[NH2] + [CH2]c1cocc1Br,74.7

NCCC(F)F:

bond,radicals formed,bond dissociation enthalpy (kcal/mol)
C-F,NCC[CH]F + [F],122.0
C-H,NC[CH]C(F)F + [H],102.2
C-H,NCC[C](F)F + [H],101.6
N-H,[NH]CCC(F)F + [H],99.7
C-C,[CH2]CN + F[CH]F,96.8
C-H,N[CH]CC(F)F + [H],92.3
C-N,[NH2] + [CH2]CC(F)F,86.2
C-C,[CH2]N + [CH2]C(F)F,85.3

COC(O)(CCF)OC:

bond,radicals formed,bond dissociation enthalpy (kcal/mol)
C-F,[CH2]CC(O)(OC)OC + [F],112.7
O-H,COC([O])(CCF)OC + [H],112.3
C-O,CO[C](CCF)OC + [OH],103.5
C-H,COC(O)([CH]CF)OC + [H],101.6
C-H,COC(O)(C[CH]F)OC + [H],99.4
C-H,[CH2]OC(O)(CCF)OC + [H],98.0
C-C,[CH2]C(O)(OC)OC + [CH2]F,94.1
C-O,C[O] + CO[C](O)CCF,93.1
C-C,CO[C](O)OC + [CH2]CF,90.4
C-O,[CH3] + COC([O])(O)CCF,87.0

CC(=O)CN=CCCN:

bond,radicals formed,bond dissociation enthalpy (kcal/mol)
N-H,CC(=O)CN=CCC[NH] + [H],101.2
C-H,CC(=O)CN=[C]CCN + [H],97.3
C-H,[CH2]C(=O)CN=CCCN + [H],95.8
C-C,[CH]=NCC(C)=O + [CH2]CN,92.7
C-H,CC(=O)CN=CC[CH]N + [H],92.1
C-H,CC(=O)CN=C[CH]CN + [H],89.3
C-N,[CH2]CC=NCC(C)=O + [NH2],87.5
C-C,[CH3] + NCCC=NC[C]=O,85.8
C-H,CC(=O)[CH]N=CCCN + [H],82.7
C-C,[CH2]C=NCC(C)=O + [CH2]N,72.4
C-C,C[C]=O + [CH2]N=CCCN,71.6
C-N,[CH2]C(C)=O + [N]=CCCN,69.1